Conformers, calculated (gas phase, atoms numbered as in the SMILES, hydrogens last, from a machine-learned potential, ±0.4 kJ/mol):

**C[Si](C)(C)[C@@H]1COC(=O)[C@@H]1Br**

conformer: shape; energy above the lowest (kJ/mol)
1: C1-Si2-C5-C6 162°; 0.0
2: C1-Si2-C5-C6 -166°; 11.1

**C[Si](C)(C)[C@@H]1COC(=O)[C@H]1C(=O)O**

conformer: shape | energy above the lowest (kJ/mol)
1: C1-Si2-C5-C6 -144°; C8-C10-C11-O12 156°; C10-C11-O13-H27 8°; hydrogen bond O13-H···O9 1.79 Å | 0.0
2: C1-Si2-C5-C6 -56°; C8-C10-C11-O12 -120°; C10-C11-O13-H27 -178° | 10.6
3: C1-Si2-C5-C6 -64°; C8-C10-C11-O12 90°; C10-C11-O13-H27 177° | 12.3
4: C1-Si2-C5-C6 177°; C8-C10-C11-O12 -133°; C10-C11-O13-H27 180° | 15.1

**C[Si](C)(C)[C@@H]1COC(=O)[C@@H]1C1CCC1**

1: C1-Si2-C5-C6 174°; C8-C10-C11-C12 63° | 0.0
2: C1-Si2-C5-C6 -63°; C8-C10-C11-C12 157° | 3.2
3: C1-Si2-C5-C6 -175°; C8-C10-C11-C12 71° | 7.5
4: C1-Si2-C5-C6 -174°; C8-C10-C11-C12 -72° | 15.7
5: C1-Si2-C5-C6 -57°; C8-C10-C11-C12 -60° | 18.3

**C[Si](C)(C)[C@@H]1COC(=O)[C@H]1C1CCC1**

1: C1-Si2-C5-C6 -172°; C8-C10-C11-C12 48° | 0.0
2: C1-Si2-C5-C6 -63°; C8-C10-C11-C12 -68° | 1.5
3: C1-Si2-C5-C6 -62°; C8-C10-C11-C12 49° | 1.9
4: C1-Si2-C5-C6 58°; C8-C10-C11-C12 180° | 3.7
5: C1-Si2-C5-C6 -150°; C8-C10-C11-C12 -164° | 5.7

**C[Si](C)(C)[C@@H]1COC(=O)[C@@H]1[C@@H]1CO1**

1: C1-Si2-C5-C6 174°; C8-C10-C11-C12 25° | 0.0
2: C1-Si2-C5-C6 -179°; C8-C10-C11-C12 27° | 5.0
3: C1-Si2-C5-C6 -178°; C8-C10-C11-C12 162° | 12.4
4: C1-Si2-C5-C6 57°; C8-C10-C11-C12 143° | 14.1

**C[Si](C)(C)[C@@H]1COC(=O)[C@@H]1[C@H]1CO1**

1: C1-Si2-C5-C6 -178°; C8-C10-C11-C12 90° | 0.0
2: C1-Si2-C5-C6 -67°; C8-C10-C11-C12 -23° | 16.1
3: C1-Si2-C5-C6 55°; C8-C10-C11-C12 -167° | 19.9